**Geometry and vibrations, computed (isolated molecules, Å, at the energy minimum)**

C#CCNC(=O)OCN(C)C, C7H12N2O2:

23
C#CCNC(=O)OCN(C)C C7H12N2O2
H -0.6755 -3.1613 1.8458
H 1.0819 0.5235 2.3725
H -1.1333 1.0610 -3.4627
C 0.3451 0.2465 -0.6764
C -0.2652 -2.3274 1.2790
C -0.1936 1.0262 -2.9140
H -0.8321 0.0202 3.5955
O 0.1026 0.5674 0.6089
C 0.6370 2.1750 -3.2920
C 1.3020 3.1382 -3.5771
H 1.7116 -0.6192 1.1391
H 1.8976 3.9795 -3.8306
C 0.8260 -0.2124 1.6162
H -1.0033 -2.0304 0.5228
O 1.1434 -0.5790 -1.0557
H -1.8876 -0.3790 2.2261
H -1.5475 -1.5905 3.4744
H 0.3151 0.1005 -3.1730
H 0.6353 -2.6539 0.7655
N -0.4710 0.9717 -1.4942
H -0.9272 1.7595 -1.0683
N 0.0572 -1.2464 2.1957
C -1.1182 -0.7696 2.9027

Vibrational wavenumbers, cm⁻¹: 23, 42, 60, 78, 108, 210, 220, 234, 239, 265, 302, 330, 389, 417, 474, 527, 562, 643, 646, 673, 702, 788, 855, 878, 925, 947, 1048, 1076, 1080, 1102, 1126, 1160, 1192, 1247, 1266, 1302, 1356, 1383, 1387, 1414, 1448, 1469, 1478, 1486, 1500, 1508, 1514, 1530, 1549, 1787, 2177, 2979, 2989, 3074, 3082, 3086, 3100, 3125, 3130, 3142, 3172, 3464, 3640
Zero-point energy: 120.2 kcal/mol
Entropy at 298.15 K (vibrations below 60 cm^-1 counted as 60): 463.7 J/(mol K)
Rotational constants (GHz): 3.022, 0.475, 0.462

C#CCNC(=O)OCO, C5H7NO3:

16
C#CCNC(=O)OCO C5H7NO3
H -1.3057 -2.7057 -3.3916
O -1.5449 2.4981 1.0299
C 0.2932 0.3678 0.5018
C 0.2174 -1.8734 -1.9351
H -1.0119 2.6245 0.2375
C 1.1916 -1.3423 -0.9768
H 0.0792 -1.6112 0.8144
H 1.6815 -0.4646 -1.3922
O 0.6785 1.3019 -0.1721
O -0.4708 0.4982 1.6025
H 0.2313 2.3701 2.0547
H 1.9555 -2.0928 -0.7799
N 0.5876 -0.9343 0.2738
C -0.5931 -2.3224 -2.7044
C -0.7299 1.8697 1.9472
H -1.2594 1.8165 2.8905

Vibrational wavenumbers, cm⁻¹: 20, 64, 96, 151, 223, 236, 306, 344, 388, 502, 540, 576, 622, 650, 677, 728, 799, 900, 939, 999, 1059, 1085, 1136, 1170, 1266, 1308, 1313, 1391, 1422, 1459, 1482, 1521, 1569, 1775, 2180, 3074, 3076, 3130, 3176, 3463, 3650, 3788
Zero-point energy: 77.6 kcal/mol
Entropy at 298.15 K (vibrations below 60 cm^-1 counted as 60): 402.8 J/(mol K)
Rotational constants (GHz): 3.750, 0.798, 0.758

C#CCNC(=O)OCSC, C6H9NO2S:

19
C#CCNC(=O)OCSC C6H9NO2S
C 0.5239 0.6268 2.2026
H -0.9341 -1.9975 1.7124
H -0.4779 1.0369 2.1094
H 1.1925 1.3427 2.6699
N 0.8245 -0.1608 -1.2293
C 0.2513 2.0515 -3.8690
H 0.4840 -1.0428 -3.0815
H 0.3138 2.9594 -4.4154
H -1.1624 -2.4599 3.4109
O 1.0691 0.4003 0.8982
H -1.8536 -0.9417 2.8037
H 1.8058 0.0544 -1.2507
C -1.0133 -1.6262 2.7288
S 0.5098 -0.8167 3.2577
H -0.9389 -0.4478 -2.2301
C 0.1711 0.1200 -0.0722
C 0.0961 -0.2234 -2.4784
O -1.0286 0.0998 0.0775
C 0.1669 1.0250 -3.2444

Vibrational wavenumbers, cm⁻¹: 14, 24, 48, 74, 97, 165, 209, 225, 269, 309, 339, 374, 481, 518, 603, 647, 675, 691, 712, 772, 788, 873, 934, 938, 981, 1006, 1039, 1074, 1170, 1250, 1301, 1306, 1354, 1372, 1392, 1454, 1474, 1480, 1483, 1556, 1792, 2178, 3059, 3073, 3094, 3129, 3152, 3162, 3166, 3463, 3644
Zero-point energy: 92.0 kcal/mol
Entropy at 298.15 K (vibrations below 60 cm^-1 counted as 60): 455.1 J/(mol K)
Rotational constants (GHz): 3.398, 0.468, 0.445

C#CCNC(=O)OCc1ccccc1, C11H11NO2:

25
C#CCNC(=O)OCc1ccccc1 C11H11NO2
H 1.0909 -1.1882 -1.4402
C 2.1358 0.6158 -1.9746
H -1.3717 -1.3884 -1.7001
O -0.4770 -2.1308 0.3255
H 2.8961 2.5525 -2.5058
H -1.9755 -0.2316 2.3052
C -0.3723 1.8044 -2.0303
O -1.7932 -0.3084 0.0100
H -1.3516 2.2653 -2.0543
C -1.4864 -0.3505 -1.3991
C 0.2579 -1.0529 3.6862
C 1.0040 -0.1409 -1.6933
C -0.2590 0.4506 -1.7186
H -1.5276 -2.1407 3.8663
C 2.0152 1.9667 -2.2845
N -1.5491 -1.1082 2.0619
H 1.9154 0.1916 4.6019
C -1.1924 -1.2564 0.7567
H 3.1114 0.1511 -1.9527
C 1.1343 -0.3883 4.1775
C 0.7586 2.5616 -2.3127
H 0.6597 3.6098 -2.5575
H -0.4301 -2.7300 2.6209
C -0.8307 -1.8333 3.0883
H -2.3626 0.0794 -1.8770

Vibrational wavenumbers, cm⁻¹: 14, 18, 48, 61, 89, 156, 201, 225, 277, 298, 320, 384, 411, 444, 506, 521, 588, 624, 629, 645, 674, 698, 711, 769, 788, 838, 863, 892, 936, 944, 993, 1001, 1009, 1014, 1020, 1051, 1072, 1110, 1174, 1175, 1200, 1245, 1257, 1291, 1304, 1340, 1369, 1388, 1407, 1479, 1491, 1496, 1534, 1553, 1634, 1655, 1789, 2178, 3073, 3089, 3129, 3150, 3172, 3183, 3193, 3202, 3209, 3463, 3644
Zero-point energy: 124.8 kcal/mol
Entropy at 298.15 K (vibrations below 60 cm^-1 counted as 60): 481.1 J/(mol K)
Rotational constants (GHz): 1.144, 0.382, 0.332

C#CCOC(=O)NCC=C, C7H9NO2:

19
C#CCOC(=O)NCC=C C7H9NO2
H -1.7733 0.0456 1.3682
H 1.5817 -0.9943 -2.4810
C 0.7824 -0.1108 -0.1394
H -0.1137 1.6297 0.3359
H -2.3840 -0.2276 3.0892
H -0.2332 0.4324 3.9899
N 0.5292 0.9384 0.6786
C 0.7874 0.8519 2.0948
O 1.4110 -1.1020 0.1479
H 0.1836 -1.8844 -1.8876
O 0.2414 0.1164 -1.3616
C -0.3964 0.4303 2.9182
H 1.1493 1.8194 2.4464
H 1.6005 0.1389 2.2276
C 0.5098 -0.9318 -2.3002
H -1.3029 -0.1955 -5.4661
C -0.7867 -0.3989 -4.5611
C -0.2058 -0.6257 -3.5316
C -1.5803 0.0680 2.4320

Vibrational wavenumbers, cm⁻¹: 29, 39, 74, 104, 131, 144, 238, 305, 313, 327, 397, 494, 534, 557, 640, 644, 685, 732, 788, 904, 932, 944, 987, 1019, 1022, 1029, 1067, 1096, 1198, 1256, 1269, 1308, 1320, 1397, 1411, 1452, 1478, 1506, 1566, 1698, 1798, 2190, 3051, 3073, 3104, 3118, 3151, 3163, 3245, 3464, 3649
Zero-point energy: 94.4 kcal/mol
Entropy at 298.15 K (vibrations below 60 cm^-1 counted as 60): 435.7 J/(mol K)
Rotational constants (GHz): 3.226, 0.589, 0.548

C#CCOC(=O)NCCN, C6H10N2O2:

20
C#CCOC(=O)NCCN C6H10N2O2
H 1.3313 -3.1316 -1.6796
N 0.7818 0.0778 -0.7523
N -0.3515 -2.0808 -2.3092
H 2.3318 -1.2471 -0.4255
C 0.6971 -2.3218 -1.3186
C 1.5531 -1.0776 -1.1667
C 0.4758 0.2873 0.5448
O 0.8431 -0.3925 1.4770
H -1.1783 0.8148 2.4619
H 0.3765 0.6900 -1.4353
H 0.3153 -2.6102 -0.3346
H 0.2398 1.8460 2.6144
H -2.8432 4.6855 2.0981
C -2.2234 3.8243 2.0710
H -0.8100 -2.9480 -2.5519
C -0.6620 1.6706 2.0305
C -1.5177 2.8498 2.0348
H 2.0163 -0.8362 -2.1213
H -1.0662 -1.4865 -1.9097
O -0.3095 1.3863 0.6723

Vibrational wavenumbers, cm⁻¹: 26, 44, 64, 102, 124, 146, 217, 224, 293, 313, 343, 416, 447, 513, 565, 644, 686, 725, 790, 847, 874, 908, 970, 996, 1022, 1047, 1102, 1132, 1178, 1199, 1259, 1269, 1308, 1359, 1399, 1409, 1430, 1476, 1505, 1512, 1561, 1660, 1788, 2190, 3015, 3072, 3072, 3091, 3116, 3133, 3465, 3510, 3593, 3671
Zero-point energy: 102.7 kcal/mol
Entropy at 298.15 K (vibrations below 60 cm^-1 counted as 60): 446.2 J/(mol K)
Rotational constants (GHz): 3.337, 0.543, 0.506